# Enthalpies of homolysis of O=C1CC(=O)N(C(=O)O)C(=O)N1 (computed, isolated molecules, 298.15 K, ±0.5 kcal/mol)

| bond | radicals formed | enthalpy of homolysis (kcal/mol) |
| --- | --- | --- |
| C-N | O=C1CC(=O)NC(=O)[N]1 + O=[C]O | 100.8 |
| C-O | O=[C]N1C(=O)CC(=O)NC1=O + [OH] | 108.6 |
| C-H | O=C1[CH]C(=O)N(C(=O)O)C(=O)N1 + [H] | 92.4 |
| O-H | [O]C(=O)N1C(=O)CC(=O)NC1=O + [H] | 111.7 |
| N-H | O=C1CC(=O)N(C(=O)O)C(=O)[N]1 + [H] | 120.3 |